Tautomers (calculated, gas phase, 298.15 K, machine-learned potential, ±2 kJ/mol):

tautomer A: tautomer B, ΔH (A to B) (kJ/mol), ΔG (A to B) (kJ/mol)
COC(=O)c1ccc(=O)[nH]n1: COC(=O)c1ccc(O)nn1, 26.2, 26.7
COC(=O)C1C=CC(=O)N=N1: COC(=O)c1ccc(O)nn1, -131.5, -128.8
COC(O)=C1C=CC(=O)N=N1: COC(=O)c1ccc(O)nn1, -118.9, -118.9